Computed enthalpies of homolysis (gas phase, 298.15 K, machine-learned potential, ±2 kJ/mol):

CC(C)c1cnc(Cl)nc1:

| bond | radicals formed | enthalpy of homolysis (kJ/mol) |
| --- | --- | --- |
| C-C | methyl radical, [CH3] + C[CH]c1cnc(Cl)nc1 | 323 |
| C-H | C[C](C)c1cnc(Cl)nc1 + hydrogen atom, [H] | 363 |
| C-Cl | CC(C)c1cn[c]nc1 + chlorine atom, [Cl] | 392 |
| C-H | [CH2]C(C)c1cnc(Cl)nc1 + hydrogen atom, [H] | 426 |
| C-C | isopropyl radical, C[CH]C + Clc1nc[c]cn1 | 435 |
| C-H | CC(C)c1[c]nc(Cl)nc1 + hydrogen atom, [H] | 445 |

COC1CCN(Cl)C(=O)C1:

| bond | radicals formed | enthalpy of homolysis (kJ/mol) |
| --- | --- | --- |
| Cl-N | COC1CC[N]C(=O)C1 + chlorine atom, [Cl] | 263 |
| C-O | methyl radical, [CH3] + [O]C1CCN(Cl)C(=O)C1 | 358 |
| C-O | methoxy radical, C[O] + O=C1C[CH]CCN1Cl | 364 |
| C-H | COC1C[CH]N(Cl)C(=O)C1 + hydrogen atom, [H] | 394 |
| C-H | CO[C]1CCN(Cl)C(=O)C1 + hydrogen atom, [H] | 401 |
| C-H | COC1[CH]C(=O)N(Cl)CC1 + hydrogen atom, [H] | 402 |
| C-H | [CH2]OC1CCN(Cl)C(=O)C1 + hydrogen atom, [H] | 403 |
| C-H | COC1[CH]CN(Cl)C(=O)C1 + hydrogen atom, [H] | 428 |

C#Cc1nc(CCC)ncc1CC:

| bond | radicals formed | enthalpy of homolysis (kJ/mol) |
| --- | --- | --- |
| C-C | C#Cc1nc(CCC)ncc1[CH2] + methyl radical, [CH3] | 326 |
| C-C | C#Cc1nc([CH2])ncc1CC + ethyl radical, [CH2]C | 333 |
| C-H | C#Cc1nc(CCC)ncc1[CH]C + hydrogen atom, [H] | 367 |
| C-H | C#Cc1nc([CH]CC)ncc1CC + hydrogen atom, [H] | 373 |
| C-C | C#Cc1nc(C[CH2])ncc1CC + methyl radical, [CH3] | 378 |
| C-H | C#Cc1nc(C[CH]C)ncc1CC + hydrogen atom, [H] | 414 |
| C-H | C#Cc1nc(CC[CH2])ncc1CC + hydrogen atom, [H] | 424 |
| C-H | C#Cc1nc(CCC)ncc1C[CH2] + hydrogen atom, [H] | 428 |
| C-C | C#Cc1n[c]ncc1CC + [CH2]CC | 429 |
| C-C | C#Cc1[c]cnc(CCC)n1 + ethyl radical, [CH2]C | 444 |
| C-H | C#Cc1nc(CCC)n[c]c1CC + hydrogen atom, [H] | 445 |
| C-C | [C]#C + CCCc1n[c]c(CC)cn1 | 552 |
| C-H | [C]#Cc1nc(CCC)ncc1CC + hydrogen atom, [H] | 558 |

CSc1cc(C(C)=O)cc(C=O)n1:

| bond | radicals formed | enthalpy of homolysis (kJ/mol) |
| --- | --- | --- |
| C-S | methyl radical, [CH3] + CC(=O)c1cc([S])nc(C=O)c1 | 314 |
| C-S | C[S] + CC(=O)c1c[c]nc(C=O)c1 | 358 |
| C-C | CSc1cc([C]=O)cc(C=O)n1 + methyl radical, [CH3] | 364 |
| C-H | CSc1cc(C(C)=O)cc([C]=O)n1 + hydrogen atom, [H] | 391 |
| C-C | CSc1cc(C(C)=O)c[c]n1 + formyl radical, [CH]=O | 395 |
| C-H | [CH2]Sc1cc(C(C)=O)cc(C=O)n1 + hydrogen atom, [H] | 397 |
| C-C | CSc1c[c]cc(C=O)n1 + acetyl radical, C[C]=O | 402 |
| C-H | [CH2]C(=O)c1cc(C=O)nc(SC)c1 + hydrogen atom, [H] | 403 |
| C-H | CSc1[c]c(C(C)=O)cc(C=O)n1 + hydrogen atom, [H] | 476 |
| C-H | CSc1cc(C(C)=O)[c]c(C=O)n1 + hydrogen atom, [H] | 482 |

OC1CCCC(Cc2ccccc2)O1:

| bond | radicals formed | enthalpy of homolysis (kJ/mol) |
| --- | --- | --- |
| C-C | OC1CCC[CH]O1 + benzyl radical, [CH2]c1ccccc1 | 323 |
| C-H | OC1CCCC([CH]c2ccccc2)O1 + hydrogen atom, [H] | 374 |
| C-H | O[C]1CCCC(Cc2ccccc2)O1 + hydrogen atom, [H] | 394 |
| C-H | OC1CCC[C](Cc2ccccc2)O1 + hydrogen atom, [H] | 401 |
| C-H | OC1C[CH]CC(Cc2ccccc2)O1 + hydrogen atom, [H] | 416 |
| C-O | hydroxyl radical, [OH] + [CH]1CCCC(Cc2ccccc2)O1 | 417 |
| C-H | OC1CC[CH]C(Cc2ccccc2)O1 + hydrogen atom, [H] | 421 |
| C-H | OC1[CH]CCC(Cc2ccccc2)O1 + hydrogen atom, [H] | 423 |
| C-C | [CH2]C1CCCC(O)O1 + phenyl radical, [c]1ccccc1 | 436 |
| O-H | [O]C1CCCC(Cc2ccccc2)O1 + hydrogen atom, [H] | 444 |
| C-H | OC1CCCC(Cc2[c]cccc2)O1 + hydrogen atom, [H] | 470 |
| C-H | OC1CCCC(Cc2c[c]ccc2)O1 + hydrogen atom, [H] | 471 |
| C-H | OC1CCCC(Cc2cc[c]cc2)O1 + hydrogen atom, [H] | 472 |

NC(=O)C1CC(=O)OC1=O:

| bond | radicals formed | enthalpy of homolysis (kJ/mol) |
| --- | --- | --- |
| C-C | N[C]=O + O=C1[CH]CC(=O)O1 | 345 |
| C-H | NC(=O)[C]1CC(=O)OC1=O + hydrogen atom, [H] | 376 |
| C-H | NC(=O)C1[CH]C(=O)OC1=O + hydrogen atom, [H] | 402 |
| C-N | amino radical, [NH2] + O=[C]C1CC(=O)OC1=O | 440 |
| N-H | [NH]C(=O)C1CC(=O)OC1=O + hydrogen atom, [H] | 486 |

C=CN1CCC(O)CC1:

| bond | radicals formed | enthalpy of homolysis (kJ/mol) |
| --- | --- | --- |
| C-H | C=CN1[CH]CC(O)CC1 + hydrogen atom, [H] | 381 |
| C-H | C=CN1CC[C](O)CC1 + hydrogen atom, [H] | 395 |
| C-O | C=CN1CC[CH]CC1 + hydroxyl radical, [OH] | 402 |
| C-N | vinyl radical, [CH]=C + OC1CC[N]CC1 | 406 |
| C-H | C=CN1C[CH]C(O)CC1 + hydrogen atom, [H] | 425 |
| O-H | C=CN1CCC([O])CC1 + hydrogen atom, [H] | 444 |
| C-H | C=[C]N1CCC(O)CC1 + hydrogen atom, [H] | 447 |
| C-H | [CH]=CN1CCC(O)CC1 + hydrogen atom, [H] | 470 |

CC(=O)NC#Cn1cnnn1:

| bond | radicals formed | enthalpy of homolysis (kJ/mol) |
| --- | --- | --- |
| C-N | acetyl radical, C[C]=O + [NH]C#Cn1cnnn1 | 317 |
| N-H | CC(=O)[N]C#Cn1cnnn1 + hydrogen atom, [H] | 387 |
| C-C | methyl radical, [CH3] + O=[C]NC#Cn1cnnn1 | 388 |
| C-H | [CH2]C(=O)NC#Cn1cnnn1 + hydrogen atom, [H] | 412 |
| C-N | [C]#CNC(C)=O + C1=NN=N[N]1 | 464 |
| C-H | CC(=O)NC#Cn1[c]nnn1 + hydrogen atom, [H] | 510 |
| C-N | CC([NH])=O + [C]#Cn1cnnn1 | 524 |